**Calculated conformers of C[C@H]1C[C@@H](NO)[C@@H]1C(F)F (isolated molecules, atoms numbered as in the SMILES, hydrogens last, ±0.1 kcal/mol)**

| conformer | shape | ΔE (kcal/mol) |
| --- | --- | --- |
| 1 | C3-C4-N5-O6 163°; C4-N5-O6-H19 125°; C4-C7-C8-F9 -170° | 0.00 |
| 2 | C3-C4-N5-O6 42°; C4-N5-O6-H19 129°; C4-C7-C8-F9 -172° | 0.27 |
| 3 | C3-C4-N5-O6 179°; C4-N5-O6-H19 -131°; C4-C7-C8-F9 -173° | 0.47 |
| 4 | C3-C4-N5-O6 -66°; C4-N5-O6-H19 -124°; C4-C7-C8-F9 -55° | 1.05 |
| 5 | C3-C4-N5-O6 -170°; C4-N5-O6-H19 -111°; C4-C7-C8-F9 77° | 1.14 |